Vibrations (calculated, gas phase, harmonic)

NC[C@@H](Br)CB(O)O, C3H9BBrNO2

Vibrational wavenumbers, cm⁻¹: 79, 86, 156, 179, 221, 244, 321, 359, 366, 465, 508, 597, 615, 674, 801, 861, 884, 890, 936, 1027, 1040, 1054, 1136, 1158, 1178, 1183, 1239, 1280, 1314, 1381, 1395, 1433, 1460, 1478, 1517, 1656, 3032, 3048, 3073, 3109, 3123, 3488, 3530, 3575, 3847
Zero-point energy: 3.781 eV
Entropy at 298.15 K (vibrations below 60 cm^-1 counted as 60): 399.6 J/(mol K)
Rotational constants (GHz): 2.509, 0.693, 0.582

NC[C@@H](Br)Cc1ccc(Cl)cc1, C9H11BrClN

Vibrational wavenumbers, cm⁻¹: 37, 50, 51, 125, 164, 167, 217, 256, 281, 318, 347, 382, 413, 417, 505, 571, 627, 643, 684, 741, 819, 844, 853, 862, 880, 937, 965, 987, 1012, 1037, 1070, 1119, 1122, 1134, 1171, 1196, 1196, 1229, 1240, 1309, 1322, 1342, 1344, 1390, 1431, 1440, 1487, 1508, 1530, 1621, 1646, 1656, 3011, 3068, 3070, 3104, 3131, 3174, 3186, 3212, 3213, 3502, 3591
Zero-point energy: 5.019 eV
Entropy at 298.15 K (vibrations below 60 cm^-1 counted as 60): 466.9 J/(mol K)
Rotational constants (GHz): 1.873, 0.207, 0.194